# Electron affinities of radicals, calculated (gas phase, 298.15 K, machine-learned potential, ±1.9 kJ/mol)

radical: anion; electron affinity (kJ/mol)
- N#C[CH]c1ccc[nH]1: N#C[CH-]c1ccc[nH]1; 150
- N#CCC1=CC=C[N]1: N#CCc1ccc[n-]1; 247